**Bond dissociation enthalpies, calculated (gas phase, 298.15 K, from a machine-learned potential, ±0.5 kcal/mol)**

**CCC(C)(C)B(O)O**

bond,radicals formed,bond dissociation enthalpy (kcal/mol)
C-C,[CH2]C + C[C](C)B(O)O,77.5
C-C,CC[C](C)B(O)O + [CH3],79.3
C-C,[CH3] + [CH2]C(C)(C)B(O)O,87.8
C-B,CC[C](C)C + O[B]O,96.8
C-H,C[CH]C(C)(C)B(O)O + [H],97.5
C-H,[CH2]C(C)(CC)B(O)O + [H],100.0
C-H,[CH2]CC(C)(C)B(O)O + [H],100.9
O-H,CCC(C)(C)B([O])O + [H],112.2
B-O,CCC(C)(C)[B]O + [OH],148.9

**CC(=O)N(C)CCC#N**

bond,radicals formed,bond dissociation enthalpy (kcal/mol)
C-C,[CH2]N(C)C(C)=O + [CH2]C#N,76.1
C-C,[CH3] + CN([C]=O)CCC#N,87.7
C-N,C[C]=O + C[N]CCC#N,91.1
C-N,CC(=O)[N]CCC#N + [CH3],91.2
C-N,C[N]C(C)=O + [CH2]CC#N,91.8
C-H,[CH2]N(CCC#N)C(C)=O + [H],92.9
C-H,CC(=O)N(C)C[CH]C#N + [H],94.5
C-H,CC(=O)N(C)[CH]CC#N + [H],96.7
C-H,[CH2]C(=O)N(C)CCC#N + [H],98.9
C-C,[CH2]CN(C)C(C)=O + [C]#N,122.8

**CCC=NCOC**

bond,radicals formed,bond dissociation enthalpy (kcal/mol)
C-N,CCC=[N] + [CH2]OC,74.1
C-O,[CH2]N=CCC + C[O],76.7
C-C,[CH3] + [CH2]C=NCOC,79.0
C-H,CCC=N[CH]OC + [H],80.0
C-O,CCC=NC[O] + [CH3],82.3
C-H,C[CH]C=NCOC + [H],87.3
C-C,[CH2]C + [CH]=NCOC,90.5
C-H,CC[C]=NCOC + [H],97.1
C-H,[CH2]OCN=CCC + [H],97.2
C-H,[CH2]CC=NCOC + [H],101.7

**CCCC(C)C**

bond,radicals formed,bond dissociation enthalpy (kcal/mol)
C-C,[CH2]CC + C[CH]C,87.0
C-C,C[CH]CCC + [CH3],87.9
C-C,[CH2]C + [CH2]C(C)C,88.2
C-C,[CH3] + [CH2]CC(C)C,89.2
C-H,CCC[C](C)C + [H],96.7
C-H,C[CH]CC(C)C + [H],98.2
C-H,CC[CH]C(C)C + [H],99.2
C-H,[CH2]CCC(C)C + [H],101.3
C-H,[CH2]C(C)CCC + [H],101.6

**C#CCC=CCC#CC**

bond,radicals formed,bond dissociation enthalpy (kcal/mol)
C-H,C#CCC=C[CH]C#CC + [H],78.5
C-H,C#C[CH]C=CCC#CC + [H],78.8
C-C,[CH]=CCC#C + [CH2]C#CC,90.4
C-C,C#C[CH2] + [CH]=CCC#CC,90.7
C-H,C#CCC=CCC#C[CH2] + [H],90.9
C-C,C#CCC=C[CH2] + [C]#CC,109.9
C-H,C#CCC=[C]CC#CC + [H],110.5
C-C,[C]#C + [CH2]C=CCC#CC,110.6
C-H,C#CC[C]=CCC#CC + [H],110.8
C-C,[C]#CCC=CCC#C + [CH3],125.4
C-H,[C]#CCC=CCC#CC + [H],133.3

**C#CCC1CCC(N)C1**

bond,radicals formed,bond dissociation enthalpy (kcal/mol)
C-C,C#C[CH2] + NC1C[CH]CC1,76.2
C-N,C#CCC1C[CH]CC1 + [NH2],84.1
C-H,C#C[CH]C1CCC(N)C1 + [H],89.3
C-H,C#CCC1CC[C](N)C1 + [H],90.6
C-H,C#CC[C]1CCC(N)C1 + [H],96.6
C-H,C#CCC1[CH]CC(N)C1 + [H],97.3
C-H,C#CCC1C[CH]C(N)C1 + [H],97.6
C-H,C#CCC1[CH]C(N)CC1 + [H],97.9
N-H,C#CCC1CCC([NH])C1 + [H],100.6
C-C,[C]#C + [CH2]C1CCC(N)C1,125.9
C-H,[C]#CCC1CCC(N)C1 + [H],132.8